Enthalpies of homolysis (calculated, isolated molecules, 298.15 K, ±1.9 kJ/mol)

C=CCCC(C)S:

bond,radicals formed,enthalpy of homolysis (kJ/mol)
C-H,[CH]=CCCC(C)S + [H],464.6
C-H,C=[C]CCC(C)S + [H],449.8
C-H,[CH2]C(S)CCC=C + [H],423.4
C-C,[CH]=C + [CH2]CC(C)S,421.4
C-H,C=CC[CH]C(C)S + [H],410.1
C-H,C=CCC[C](C)S + [H],390.7
S-H,C=CCCC(C)[S] + [H],366.5
C-H,C=C[CH]CC(C)S + [H],356.1
C-C,C=CCC[CH]S + [CH3],353.4
C-C,[CH2]CC=C + C[CH]S,351.4
C-S,C=CCC[CH]C + [SH],311.3
C-C,[CH2]C=C + [CH2]C(C)S,310.5

C=CCCC(C)SC:

bond,radicals formed,enthalpy of homolysis (kJ/mol)
C-H,[CH]=CCCC(C)SC + [H],466.2
C-H,C=[C]CCC(C)SC + [H],450.0
C-C,[CH]=C + [CH2]CC(C)SC,421.4
C-H,[CH2]C(CCC=C)SC + [H],420.8
C-H,C=CC[CH]C(C)SC + [H],410.1
C-H,[CH2]SC(C)CCC=C + [H],390.1
C-H,C=CCC[C](C)SC + [H],387.7
C-H,C=C[CH]CC(C)SC + [H],357.0
C-C,C=CCC[CH]SC + [CH3],346.2
C-C,[CH2]CC=C + C[CH]SC,345.4
C-C,[CH2]C=C + [CH2]C(C)SC,309.3
C-S,C=CCCC(C)[S] + [CH3],307.6
C-S,C=CCC[CH]C + C[S],301.7

CC(=O)C(C)CCC#N:

bond,radicals formed,enthalpy of homolysis (kJ/mol)
C-C,[CH2]CC(C)C(C)=O + [C]#N,512.8
C-H,[CH2]C(CCC#N)C(C)=O + [H],424.2
C-H,CC(=O)C(C)[CH]CC#N + [H],423.3
C-H,[CH2]C(=O)C(C)CCC#N + [H],402.0
C-H,CC(=O)C(C)C[CH]C#N + [H],388.3
C-H,C[C](CCC#N)C(C)=O + [H],371.9
C-C,[CH3] + CC([C]=O)CCC#N,357.4
C-C,[CH2]C(C)C(C)=O + [CH2]C#N,357.3
C-C,C[C]=O + C[CH]CCC#N,347.5
C-C,C[CH]C(C)=O + [CH2]CC#N,344.2
C-C,CC(=O)[CH]CCC#N + [CH3],343.6

CC(=O)C(C)CCCO:

bond,radicals formed,enthalpy of homolysis (kJ/mol)
O-H,CC(=O)C(C)CCC[O] + [H],443.4
C-H,[CH2]C(CCCO)C(C)=O + [H],429.8
C-H,CC(=O)C(C)[CH]CCO + [H],414.4
C-H,CC(=O)C(C)C[CH]CO + [H],413.8
C-H,[CH2]C(=O)C(C)CCCO + [H],402.3
C-O,[CH2]CCC(C)C(C)=O + [OH],401.6
C-H,CC(=O)C(C)CC[CH]O + [H],399.8
C-C,[CH2]C(C)C(C)=O + [CH2]CO,385.8
C-C,[CH2]CC(C)C(C)=O + [CH2]O,370.4
C-H,C[C](CCCO)C(C)=O + [H],363.2
C-C,[CH3] + CC([C]=O)CCCO,358.2
C-C,C[C]=O + C[CH]CCCO,351.0
C-C,C[CH]C(C)=O + [CH2]CCO,342.0
C-C,CC(=O)[CH]CCCO + [CH3],330.6

CC(=O)C(C)CCF:

bond,radicals formed,enthalpy of homolysis (kJ/mol)
C-F,[CH2]CC(C)C(C)=O + [F],476.7
C-H,[CH2]C(CCF)C(C)=O + [H],423.9
C-H,CC(=O)C(C)[CH]CF + [H],419.8
C-H,CC(=O)C(C)C[CH]F + [H],417.5
C-H,[CH2]C(=O)C(C)CCF + [H],402.0
C-C,[CH2]C(C)C(C)=O + [CH2]F,391.0
C-H,C[C](CCF)C(C)=O + [H],370.7
C-C,[CH3] + CC([C]=O)CCF,354.7
C-C,C[C]=O + C[CH]CCF,345.3
C-C,CC(=O)[CH]CCF + [CH3],340.6
C-C,C[CH]C(C)=O + [CH2]CF,340.1

CC(=O)CCC(C)C:

bond,radicals formed,enthalpy of homolysis (kJ/mol)
C-H,[CH2]C(C)CCC(C)=O + [H],424.8
C-H,CC(=O)C[CH]C(C)C + [H],415.4
C-H,C[C](C)CCC(C)=O + [H],405.3
C-H,[CH2]C(=O)CCC(C)C + [H],403.3
C-H,CC(=O)[CH]CC(C)C + [H],381.0
C-C,C[CH]CCC(C)=O + [CH3],368.9
C-C,[CH2]CC(C)=O + C[CH]C,365.1
C-C,[CH3] + CC(C)CC[C]=O,352.7
C-C,[CH2]C(C)=O + [CH2]C(C)C,350.1
C-C,C[C]=O + [CH2]CC(C)C,349.5

CC(=O)CCC(C)CO:

bond,radicals formed,enthalpy of homolysis (kJ/mol)
O-H,CC(=O)CCC(C)C[O] + [H],444.8
C-H,[CH2]C(CO)CCC(C)=O + [H],424.1
C-H,CC(=O)C[CH]C(C)CO + [H],412.8
C-H,C[C](CO)CCC(C)=O + [H],406.3
C-O,[CH2]C(C)CCC(C)=O + [OH],406.0
C-H,[CH2]C(=O)CCC(C)CO + [H],403.9
C-H,CC(=O)CCC(C)[CH]O + [H],398.1
C-C,[CH2]CC(C)=O + C[CH]CO,379.2
C-H,CC(=O)[CH]CC(C)CO + [H],377.9
C-C,CC(=O)CC[CH]CO + [CH3],370.7
C-C,C[CH]CCC(C)=O + [CH2]O,367.5
C-C,[CH3] + CC(CO)CC[C]=O,362.5
C-C,C[C]=O + [CH2]CC(C)CO,362.1
C-C,[CH2]C(C)=O + [CH2]C(C)CO,361.2

CC(=O)CCC(C)S:

bond,radicals formed,enthalpy of homolysis (kJ/mol)
C-H,[CH2]C(S)CCC(C)=O + [H],422.3
C-H,CC(=O)C[CH]C(C)S + [H],413.1
C-H,[CH2]C(=O)CCC(C)S + [H],403.6
C-H,C[C](S)CCC(C)=O + [H],391.5
C-H,CC(=O)[CH]CC(C)S + [H],387.5
S-H,CC(=O)CCC(C)[S] + [H],366.4
C-C,[CH3] + CC(S)CC[C]=O,356.1
C-C,C[C]=O + [CH2]CC(C)S,355.0
C-C,CC(=O)CC[CH]S + [CH3],353.9
C-C,[CH2]CC(C)=O + C[CH]S,353.4
C-C,[CH2]C(C)=O + [CH2]C(C)S,352.5
C-S,C[CH]CCC(C)=O + [SH],315.3